Reaction enthalpies from bond strengths (computed, isolated molecules, 298.15 K, bond dissociation enthalpies in kJ/mol, from a machine-learned potential, ±2 kJ/mol):

CCc1cocc1N + ClCl -> Cl + CCc1coc(Cl)c1N: ΔH -116.8 kJ/mol
  broken: H-C in CCc1cocc1N 496.9, Cl-Cl in ClCl 242.0
  formed: H-Cl in Cl 431.1, C-Cl in CCc1coc(Cl)c1N 424.6

CN(C)c1cocc1N + [H][H] -> N + CN(C)c1ccoc1: ΔH -64.9 kJ/mol
  broken: N-C in CN(C)c1cocc1N 448.2, H-H in [H][H] 435.4
  formed: N-H in N 448.6, C-H in CN(C)c1ccoc1 499.9

COC(=O)c1ccoc1 + Cl -> COC(=O)Cl + c1ccoc1: ΔH 50.2 kJ/mol
  broken: C-C in COC(=O)c1ccoc1 480.8, Cl-H in Cl 431.1
  formed: C-Cl in COC(=O)Cl 359.7, C-H in c1ccoc1 502.0

COc1cocc1C=O + OO -> COc1cocc1O + O=CO: ΔH -282.6 kJ/mol
  broken: C-C in COc1cocc1C=O 443.9, O-O in OO 209.5
  formed: C-O in COc1cocc1O 479.2, C-O in O=CO 456.8